Calculated vibrations (isolated molecules, harmonic)

**CS[C@H]1CCC=C[C@@H]1C=O, C8H12OS**

Frequencies (harmonic, cm-1): 46, 69, 112, 149, 170, 186, 219, 255, 314, 353, 456, 499, 537, 633, 703, 735, 744, 796, 827, 873, 927, 944, 975, 981, 991, 1011, 1051, 1059, 1084, 1136, 1163, 1190, 1245, 1266, 1289, 1339, 1346, 1358, 1374, 1391, 1419, 1432, 1473, 1475, 1491, 1501, 1701, 1777, 2926, 2999, 3029, 3041, 3044, 3072, 3074, 3092, 3129, 3145, 3156, 3176
Zero-point energy: 115.7 kcal/mol
Entropy at 298.15 K (vibrations below 60 cm^-1 counted as 60): 425.2 J/(mol K)
Rotational constants (GHz): 1.526, 0.947, 0.768

**CC(=O)c1ccc(C[C@H]2C[C@H]3C[C@@H](C(F)F)C[C@H]3CN2)cc1, C18H23F2NO**

Frequencies (harmonic, cm-1): 18, 25, 36, 47, 62, 70, 108, 112, 137, 174, 181, 210, 229, 239, 258, 274, 314, 342, 358, 387, 392, 413, 436, 444, 470, 485, 535, 537, 572, 588, 602, 645, 651, 677, 699, 709, 748, 789, 818, 830, 847, 860, 869, 872, 899, 916, 948, 968, 971, 976, 1001, 1002, 1025, 1026, 1037, 1046, 1048, 1070, 1081, 1089, 1097, 1123, 1125, 1133, 1147, 1158, 1184, 1189, 1200, 1210, 1232, 1237, 1242, 1266, 1277, 1287, 1297, 1314, 1321, 1327, 1333, 1334, 1347, 1350, 1365, 1372, 1383, 1394, 1394, 1406, 1412, 1426, 1428, 1444, 1478, 1486, 1488, 1491, 1496, 1502, 1506, 1516, 1548, 1618, 1658, 1743, 2906, 2939, 3018, 3024, 3038, 3042, 3047, 3058, 3059, 3068, 3068, 3084, 3089, 3090, 3109, 3113, 3118, 3166, 3170, 3177, 3202, 3208, 3520
Zero-point energy: 241.3 kcal/mol
Entropy at 298.15 K (vibrations below 60 cm^-1 counted as 60): 610.2 J/(mol K)
Rotational constants (GHz): 0.470, 0.125, 0.109

**CC(=O)c1ccc(C[C@H]2C[C@@H]3C[C@H](C(F)F)C[C@H]3CN2)cc1, C18H23F2NO**

Frequencies (harmonic, cm-1): 15, 24, 37, 45, 62, 74, 89, 102, 150, 176, 187, 204, 230, 250, 267, 300, 317, 346, 349, 381, 405, 413, 419, 465, 473, 500, 516, 530, 539, 589, 601, 633, 645, 673, 699, 717, 747, 770, 794, 817, 843, 845, 857, 872, 889, 944, 949, 964, 970, 971, 983, 1000, 1003, 1036, 1036, 1048, 1054, 1070, 1086, 1097, 1109, 1117, 1134, 1134, 1146, 1151, 1170, 1187, 1189, 1199, 1219, 1236, 1237, 1274, 1280, 1296, 1297, 1310, 1319, 1329, 1332, 1334, 1344, 1346, 1366, 1370, 1383, 1394, 1401, 1408, 1409, 1414, 1426, 1445, 1479, 1488, 1488, 1495, 1497, 1499, 1501, 1508, 1548, 1617, 1657, 1744, 2981, 2998, 3018, 3028, 3040, 3045, 3046, 3048, 3055, 3073, 3074, 3086, 3089, 3102, 3103, 3113, 3117, 3166, 3169, 3171, 3199, 3208, 3518
Zero-point energy: 241.2 kcal/mol
Entropy at 298.15 K (vibrations below 60 cm^-1 counted as 60): 610.9 J/(mol K)
Rotational constants (GHz): 0.567, 0.109, 0.097

**O=C(COC(F)(F)F)SCOC(F)(F)F, C5H4F6O3S**

Frequencies (harmonic, cm-1): 22, 30, 33, 47, 56, 90, 113, 163, 238, 244, 268, 301, 333, 442, 446, 478, 480, 498, 502, 597, 609, 628, 635, 668, 674, 739, 808, 851, 866, 950, 1000, 1028, 1087, 1142, 1198, 1209, 1228, 1237, 1302, 1326, 1328, 1336, 1367, 1407, 1485, 1485, 1796, 3069, 3094, 3130, 3182
Zero-point energy: 67.5 kcal/mol
Entropy at 298.15 K (vibrations below 60 cm^-1 counted as 60): 515.8 J/(mol K)
Rotational constants (GHz): 1.339, 0.221, 0.210

**O=C(CS)[C@H](O)[N+](=O)[O-], C3H5NO4S**

Frequencies (harmonic, cm-1): 40, 54, 94, 154, 183, 265, 302, 310, 383, 467, 503, 572, 624, 666, 732, 793, 820, 891, 903, 1025, 1127, 1185, 1233, 1261, 1301, 1356, 1388, 1455, 1465, 1633, 1777, 2702, 3094, 3150, 3168, 3713
Zero-point energy: 58.3 kcal/mol
Entropy at 298.15 K (vibrations below 60 cm^-1 counted as 60): 407.7 J/(mol K)
Rotational constants (GHz): 2.241, 0.920, 0.789

**N#CCNS(=O)(=O)c1cccc(S)c1, C8H8N2O2S2**

Frequencies (harmonic, cm-1): 27, 39, 54, 110, 118, 139, 184, 198, 223, 257, 321, 325, 345, 377, 416, 433, 462, 494, 555, 567, 604, 630, 683, 693, 794, 797, 836, 909, 910, 923, 943, 996, 1012, 1018, 1107, 1114, 1127, 1153, 1192, 1210, 1265, 1302, 1339, 1369, 1406, 1446, 1466, 1480, 1504, 1618, 1629, 2291, 2719, 3084, 3134, 3188, 3199, 3202, 3215, 3573
Zero-point energy: 96.8 kcal/mol
Entropy at 298.15 K (vibrations below 60 cm^-1 counted as 60): 491.6 J/(mol K)
Rotational constants (GHz): 0.830, 0.410, 0.376